Conformers of C=Cc1cc2c(cc1Br)N[C@H](/C=N/O)[C@@H](NC)C2, calculated (isolated molecules, atoms numbered as in the SMILES, hydrogens last, from a machine-learned potential, ±0.1 kcal/mol)

conformer	shape	ΔE (kcal/mol)
1	C1-C2-C3-C4 -22°; N10-C11-C12-N13 -6°; C12-N13-O14-H27 -179°; C11-C15-N16-C17 -106°	0.00
2	C1-C2-C3-C4 -24°; N10-C11-C12-N13 104°; C12-N13-O14-H27 -179°; C11-C15-N16-C17 -174°	0.04
3	C1-C2-C3-C4 -23°; N10-C11-C12-N13 116°; C12-N13-O14-H27 180°; C11-C15-N16-C17 -90°	0.31
4	C1-C2-C3-C4 25°; N10-C11-C12-N13 -10°; C12-N13-O14-H27 -179°; C11-C15-N16-C17 177°	0.40
5	C1-C2-C3-C4 -25°; N10-C11-C12-N13 119°; C12-N13-O14-H27 179°; C11-C15-N16-C17 52°	0.53